## Dissociation curves (calculated, gas phase, molecules kept rigid in the shapes that they have in contact, zero with the same shapes far apart, from a machine-learned potential, ±0.4 kJ/mol)

### COCC(Cl)Cl and OC=O, O···H

| distance (Å) | interaction energy (kJ/mol) |
| --- | --- |
| 1.38 | -7.9 |
| 1.58 | -33.7 |
| 1.78 | -39.1 |
| 1.98 | -36.3 |
| 2.18 | -31.1 |
| 2.48 | -23.0 |
| 2.78 | -16.7 |
| 3.28 | -9.8 |
| 3.78 | -6.0 |
| 4.78 | -2.6 |
| 5.78 | -1.3 |
| 7.78 | -0.5 |

### [C-]#[N+]CC(=C)C and C#C, C···C

| distance (Å) | interaction energy (kJ/mol) |
| --- | --- |
| 2.98 | -6.1 |
| 3.18 | -11.5 |
| 3.38 | -12.7 |
| 3.58 | -12.0 |
| 3.78 | -10.6 |
| 4.08 | -8.4 |
| 4.38 | -6.4 |
| 4.88 | -4.1 |
| 5.38 | -2.7 |
| 6.38 | -1.3 |
| 7.38 | -0.7 |
| 9.38 | -0.2 |

### C=NC(=O)CCl and NC=O, O···H

| distance (Å) | interaction energy (kJ/mol) |
| --- | --- |
| 1.56 | -12.8 |
| 1.76 | -33.7 |
| 1.96 | -38.2 |
| 2.16 | -35.9 |
| 2.36 | -31.2 |
| 2.66 | -23.8 |
| 2.96 | -17.8 |
| 3.46 | -11.0 |
| 3.96 | -7.1 |
| 4.96 | -3.3 |
| 5.96 | -1.8 |
| 7.96 | -0.7 |

### O[C@@H](F)CCF and Nc1ccccc1, C···C

| distance (Å) | interaction energy (kJ/mol) |
| --- | --- |
| 3.01 | -16.3 |
| 3.21 | -29.5 |
| 3.41 | -32.5 |
| 3.61 | -30.8 |
| 3.81 | -27.2 |
| 4.11 | -21.2 |
| 4.41 | -16.1 |
| 4.91 | -10.1 |
| 5.41 | -6.5 |
| 6.41 | -2.9 |
| 7.41 | -1.5 |
| 9.41 | -0.5 |

### NCCO[SiH3] and NC=O, N···H

| distance (Å) | interaction energy (kJ/mol) |
| --- | --- |
| 1.59 | -19.8 |
| 1.79 | -38.4 |
| 1.99 | -42.6 |
| 2.19 | -40.4 |
| 2.39 | -35.6 |
| 2.69 | -27.6 |
| 2.99 | -20.7 |
| 3.49 | -12.6 |
| 3.99 | -7.7 |
| 4.99 | -3.2 |
| 5.99 | -1.5 |
| 7.99 | -0.5 |

### c1cc[nH+]cc1 and c1ccsc1, N···S

| distance (Å) | interaction energy (kJ/mol) |
| --- | --- |
| 3.05 | -42.7 |
| 3.25 | -57.6 |
| 3.45 | -61.3 |
| 3.65 | -59.0 |
| 3.85 | -53.9 |
| 4.15 | -44.8 |
| 4.45 | -36.2 |
| 4.95 | -25.1 |
| 5.45 | -17.7 |
| 6.45 | -9.4 |
| 7.45 | -5.2 |
| 9.45 | -2.2 |